## Calculated enthalpies of homolysis (isolated molecules, 298.15 K, ±0.5 kcal/mol)

### CC(=O)OC1CCC(Br)C1

bond	radicals formed	enthalpy of homolysis (kcal/mol)
C-Br	CC(=O)OC1C[CH]CC1 + [Br] (bromine atom)	68.8
C-O	CC([O])=O + BrC1C[CH]CC1	87.6
C-C	[CH3] (methyl radical) + O=[C]OC1CCC(Br)C1	94.1
C-H	CC(=O)OC1C[CH]C(Br)C1 + [H] (hydrogen atom)	94.6
C-H	CC(=O)OC1[CH]C(Br)CC1 + [H] (hydrogen atom)	95.0
C-H	CC(=O)OC1CC[C](Br)C1 + [H] (hydrogen atom)	96.1
C-H	CC(=O)O[C]1CCC(Br)C1 + [H] (hydrogen atom)	97.5
C-H	CC(=O)OC1[CH]CC(Br)C1 + [H] (hydrogen atom)	98.4
C-H	[CH2]C(=O)OC1CCC(Br)C1 + [H] (hydrogen atom)	98.5
C-O	C[C]=O (acetyl radical) + [O]C1CCC(Br)C1	100.0

### CC(=O)OC1CCC(C#N)C1

bond	radicals formed	enthalpy of homolysis (kcal/mol)
C-O	CC([O])=O + N#CC1C[CH]CC1	88.1
C-H	CC(=O)OC1CC[C](C#N)C1 + [H] (hydrogen atom)	88.7
C-C	[CH3] (methyl radical) + N#CC1CCC(O[C]=O)C1	94.9
C-H	CC(=O)O[C]1CCC(C#N)C1 + [H] (hydrogen atom)	98.3
C-H	CC(=O)OC1C[CH]C(C#N)C1 + [H] (hydrogen atom)	98.4
C-H	CC(=O)OC1[CH]CC(C#N)C1 + [H] (hydrogen atom)	98.9
C-H	[CH2]C(=O)OC1CCC(C#N)C1 + [H] (hydrogen atom)	99.1
C-H	CC(=O)OC1[CH]C(C#N)CC1 + [H] (hydrogen atom)	99.3
C-O	C[C]=O (acetyl radical) + N#CC1CCC([O])C1	100.4
C-C	CC(=O)OC1C[CH]CC1 + [C]#N	118.0